## Conformers, calculated (gas phase, atoms numbered as in the SMILES, hydrogens last, ±0.1 kcal/mol)

### CP(C)/C(Cc1ccncc1)=N\O

| conformer | shape | energy above the lowest (kcal/mol) |
| --- | --- | --- |
| 1 | C1-P2-C4-C5 -11°; P2-C4-C5-C6 79°; C4-C5-C6-C7 40°; C4-N12-O13-H26 174° | 0.00 |
| 2 | C1-P2-C4-C5 123°; P2-C4-C5-C6 62°; C4-C5-C6-C7 34°; C4-N12-O13-H26 -176° | 0.10 |
| 3 | C1-P2-C4-C5 119°; P2-C4-C5-C6 173°; C4-C5-C6-C7 89°; C4-N12-O13-H26 -176° | 2.22 |
| 4 | C1-P2-C4-C5 138°; P2-C4-C5-C6 67°; C4-C5-C6-C7 -109°; C4-N12-O13-H26 179° | 2.39 |

### CP(C)C/C(=N/O)OC(F)(F)F

| conformer | shape | energy above the lowest (kcal/mol) |
| --- | --- | --- |
| 1 | C1-P2-C4-C5 52°; P2-C4-C5-N6 -96°; C5-N6-O7-H21 179°; C4-C5-O8-C9 85°; C5-O8-C9-F10 50° | 0.00 |
| 2 | C1-P2-C4-C5 174°; P2-C4-C5-N6 -104°; C5-N6-O7-H21 178°; C4-C5-O8-C9 49°; C5-O8-C9-F10 45° | 0.18 |
| 3 | C1-P2-C4-C5 -80°; P2-C4-C5-N6 -108°; C5-N6-O7-H21 -180°; C4-C5-O8-C9 86°; C5-O8-C9-F10 52° | 0.64 |
| 4 | C1-P2-C4-C5 -76°; P2-C4-C5-N6 6°; C5-N6-O7-H21 178°; C4-C5-O8-C9 35°; C5-O8-C9-F10 49° | 0.65 |
| 5 | C1-P2-C4-C5 55°; P2-C4-C5-N6 98°; C5-N6-O7-H21 -180°; C4-C5-O8-C9 136°; C5-O8-C9-F10 100° | 1.18 |

### CP(C)C/C(=N\O)OC(F)(F)F

| conformer | shape | energy above the lowest (kcal/mol) |
| --- | --- | --- |
| 1 | C1-P2-C4-C5 -53°; P2-C4-C5-N6 -94°; C5-N6-O7-H21 -177°; C4-C5-O8-C9 -172°; C5-O8-C9-F10 177° | 0.00 |
| 2 | C1-P2-C4-C5 -73°; P2-C4-C5-N6 102°; C5-N6-O7-H21 177°; C4-C5-O8-C9 174°; C5-O8-C9-F10 64° | 1.05 |
| 3 | C1-P2-C4-C5 54°; P2-C4-C5-N6 94°; C5-N6-O7-H21 178°; C4-C5-O8-C9 -65°; C5-O8-C9-F10 81° | 1.78 |

### CP(C)C/C(=N/O)P(C)C

| conformer | shape | energy above the lowest (kcal/mol) |
| --- | --- | --- |
| 1 | C1-P2-C4-C5 -76°; P2-C4-C5-N6 97°; C5-N6-O7-H19 -173°; C4-C5-P8-C9 108° | 0.00 |
| 2 | C1-P2-C4-C5 -71°; P2-C4-C5-N6 106°; C5-N6-O7-H19 177°; C4-C5-P8-C9 -24° | 0.01 |
| 3 | C1-P2-C4-C5 -44°; P2-C4-C5-N6 -88°; C5-N6-O7-H19 -178°; C4-C5-P8-C9 22° | 1.08 |
| 4 | C1-P2-C4-C5 -77°; P2-C4-C5-N6 8°; C5-N6-O7-H19 173°; C4-C5-P8-C9 -116° | 1.95 |
| 5 | C1-P2-C4-C5 -75°; P2-C4-C5-N6 4°; C5-N6-O7-H19 -177°; C4-C5-P8-C9 118° | 1.97 |

### CP(C)C/C(=N\O)[Si](C)(C)C

| conformer | shape | energy above the lowest (kcal/mol) |
| --- | --- | --- |
| 1 | C1-P2-C4-C5 72°; P2-C4-C5-N6 -105°; C5-N6-O7-H20 -178°; C4-C5-Si8-C9 23° | 0.00 |
| 2 | C1-P2-C4-C5 -62°; P2-C4-C5-N6 -88°; C5-N6-O7-H20 -177°; C4-C5-Si8-C9 5° | 1.46 |
| 3 | C1-P2-C4-C5 179°; P2-C4-C5-N6 79°; C5-N6-O7-H20 -179°; C4-C5-Si8-C9 -8° | 2.17 |

### CP(C)C/C(=N/O)c1ccc(Cl)cc1

| conformer | shape | energy above the lowest (kcal/mol) |
| --- | --- | --- |
| 1 | C1-P2-C4-C5 75°; P2-C4-C5-N6 -92°; C5-N6-O7-H23 -178°; C4-C5-C8-C9 134° | 0.00 |
| 2 | C1-P2-C4-C5 178°; P2-C4-C5-N6 -105°; C5-N6-O7-H23 176°; C4-C5-C8-C9 52° | 0.06 |
| 3 | C1-P2-C4-C5 -167°; P2-C4-C5-N6 113°; C5-N6-O7-H23 -176°; C4-C5-C8-C9 -50° | 0.07 |
| 4 | C1-P2-C4-C5 -56°; P2-C4-C5-N6 95°; C5-N6-O7-H23 -175°; C4-C5-C8-C9 133° | 0.20 |
| 5 | C1-P2-C4-C5 178°; P2-C4-C5-N6 -106°; C5-N6-O7-H23 178°; C4-C5-C8-C9 55° | 0.32 |